Calculated conformers (isolated molecules, atoms numbered as in the SMILES, hydrogens last, ±0.1 kcal/mol):

**CCC[C@@H](c1c[nH]cn1)n1cncc1C(F)(F)F**

conformer	shape	energy above the lowest (kcal/mol)
1	C1-C2-C3-C4 180°; C2-C3-C4-C5 63°; C3-C4-C5-C6 -131°; C3-C4-N10-C11 -69°; C13-C14-C15-F16 1°	0.00
2	C1-C2-C3-C4 -73°; C2-C3-C4-C5 175°; C3-C4-C5-C6 -131°; C3-C4-N10-C11 -55°; C13-C14-C15-F16 -2°	0.54
3	C1-C2-C3-C4 -64°; C2-C3-C4-C5 176°; C3-C4-C5-C6 122°; C3-C4-N10-C11 -45°; C13-C14-C15-F16 118°	0.62
4	C1-C2-C3-C4 -78°; C2-C3-C4-C5 69°; C3-C4-C5-C6 -129°; C3-C4-N10-C11 -74°; C13-C14-C15-F16 1°	1.57
5	C1-C2-C3-C4 -178°; C2-C3-C4-C5 179°; C3-C4-C5-C6 10°; C3-C4-N10-C11 100°; C13-C14-C15-F16 107°	2.41

**CNc1ccccc1OC**

conformer	shape	energy above the lowest (kcal/mol)
1	C1-N2-C3-C4 19°; C7-C8-O9-C10 0°	0.00
2	C1-N2-C3-C4 -18°; C7-C8-O9-C10 -91°	1.90

**C#CC/C(CC(C)C)=N\O**

conformer	shape	energy above the lowest (kcal/mol)
1	C2-C3-C4-C5 22°; C3-C4-C5-C6 66°; C4-C5-C6-C7 -174°; C4-N9-O10-H23 178°	0.00
2	C2-C3-C4-C5 -95°; C3-C4-C5-C6 65°; C4-C5-C6-C7 -174°; C4-N9-O10-H23 179°	0.84
3	C2-C3-C4-C5 73°; C3-C4-C5-C6 -164°; C4-C5-C6-C7 -169°; C4-N9-O10-H23 179°	1.78

**O=C(/C=C/O)Cc1ccncc1**

conformer	shape	energy above the lowest (kcal/mol)
1	O1-C2-C3-C4 -2°; C3-C4-O5-H15 -1°; O1-C2-C6-C7 -114°; C2-C6-C7-C8 63°	0.00
2	O1-C2-C3-C4 3°; C3-C4-O5-H15 1°; O1-C2-C6-C7 120°; C2-C6-C7-C8 122°	0.02
3	O1-C2-C3-C4 0°; C3-C4-O5-H15 -179°; O1-C2-C6-C7 -110°; C2-C6-C7-C8 -113°	0.63
4	O1-C2-C3-C4 0°; C3-C4-O5-H15 0°; O1-C2-C6-C7 176°; C2-C6-C7-C8 93°	0.71
5	O1-C2-C3-C4 1°; C3-C4-O5-H15 0°; O1-C2-C6-C7 -6°; C2-C6-C7-C8 -94°	0.88

**Nc1ccc(CNC(=O)[C@@H](N)[N+](=O)[O-])cc1**

conformer	shape	energy above the lowest (kcal/mol)
1	H17-N1-C2-C3 26°; C4-C5-C6-N7 114°; C5-C6-N7-C8 107°; C6-N7-C8-O9 -1°; N7-C8-C10-N11 164°	0.00
2	H17-N1-C2-C3 27°; C4-C5-C6-N7 114°; C5-C6-N7-C8 97°; C6-N7-C8-O9 5°; N7-C8-C10-N11 30°	0.39
3	H17-N1-C2-C3 157°; C4-C5-C6-N7 -69°; C5-C6-N7-C8 94°; C6-N7-C8-O9 5°; N7-C8-C10-N11 30°	0.46
4	H17-N1-C2-C3 -157°; C4-C5-C6-N7 106°; C5-C6-N7-C8 91°; C6-N7-C8-O9 6°; N7-C8-C10-N11 29°	0.47
5	H17-N1-C2-C3 156°; C4-C5-C6-N7 74°; C5-C6-N7-C8 -92°; C6-N7-C8-O9 -6°; N7-C8-C10-N11 23°	0.64

**NC[C@@H]1CCC[C@@H](C2CC2)N1**

conformer	shape	energy above the lowest (kcal/mol)
1	H12-N1-C2-C3 -87°; N1-C2-C3-C4 175°; C6-C7-C8-C9 -87°; C2 on C3 equatorial; C8 on C7 axial	0.00
2	H12-N1-C2-C3 51°; N1-C2-C3-C4 -180°; C6-C7-C8-C9 -88°; C2 on C3 equatorial; C8 on C7 axial	0.23
3	H12-N1-C2-C3 -93°; N1-C2-C3-C4 175°; C6-C7-C8-C9 0°; C2 on C3 equatorial; C8 on C7 axial	3.28
4	H12-N1-C2-C3 70°; N1-C2-C3-C4 -178°; C6-C7-C8-C9 -85°	3.35
5	H12-N1-C2-C3 170°; N1-C2-C3-C4 174°; C6-C7-C8-C9 -161°	4.45